Calculated conformers (gas phase, atoms numbered as in the SMILES, hydrogens last, ±0.1 kcal/mol):

Sc1ccc2c(CN[C@@H]3CCC[C@@H]4OCCC[C@H]43)cccc2c1

conformer: shape | ΔE (kcal/mol)
- 1: H24-S1-C2-C3 -178°; C5-C6-C7-N8 -60°; C6-C7-N8-C9 -60°; C7-N8-C9-C10 -67°; N8 on C9 equatorial; O14 on C13 equatorial; C17 on C18 equatorial; C12 on C13 equatorial; C9 on C18 equatorial | 0.00
- 2: H24-S1-C2-C3 -178°; C5-C6-C7-N8 -79°; C6-C7-N8-C9 174°; C7-N8-C9-C10 -70°; N8 on C9 equatorial; O14 on C13 equatorial; C17 on C18 equatorial; C12 on C13 equatorial; C9 on C18 equatorial | 1.64
- 3: H24-S1-C2-C3 -180°; C5-C6-C7-N8 -171°; C6-C7-N8-C9 -172°; C7-N8-C9-C10 -60°; N8 on C9 equatorial; O14 on C13 equatorial; C17 on C18 equatorial; C12 on C13 equatorial; C9 on C18 equatorial | 1.91
- 4: H24-S1-C2-C3 179°; C5-C6-C7-N8 -60°; C6-C7-N8-C9 -69°; C7-N8-C9-C10 82°; N8 on C9 equatorial; O14 on C13 equatorial; C17 on C18 equatorial; C12 on C13 equatorial; C9 on C18 equatorial | 2.20
- 5: H24-S1-C2-C3 -178°; C5-C6-C7-N8 134°; C6-C7-N8-C9 -82°; C7-N8-C9-C10 75°; N8 on C9 equatorial; O14 on C13 equatorial; C17 on C18 equatorial; C12 on C13 equatorial; C9 on C18 equatorial | 3.78

CCc1ccc(C(C)=O)c(CS[C@@]2(C(N)=O)CCCCCO2)c1

- 1: C1-C2-C3-C4 -99°; C5-C6-C7-C8 -47°; C6-C10-C11-S12 -57°; C10-C11-S12-C13 -59°; C11-S12-C13-C14 79° | 0.00
- 2: C1-C2-C3-C4 -1°; C5-C6-C7-C8 38°; C6-C10-C11-S12 107°; C10-C11-S12-C13 -69°; C11-S12-C13-C14 78° | 3.45
- 3: C1-C2-C3-C4 99°; C5-C6-C7-C8 10°; C6-C10-C11-S12 169°; C10-C11-S12-C13 -85°; C11-S12-C13-C14 67° | 3.70
- 4: C1-C2-C3-C4 86°; C5-C6-C7-C8 -145°; C6-C10-C11-S12 69°; C10-C11-S12-C13 173°; C11-S12-C13-C14 -74° | 4.33
- 5: C1-C2-C3-C4 93°; C5-C6-C7-C8 -35°; C6-C10-C11-S12 -72°; C10-C11-S12-C13 169°; C11-S12-C13-C14 -50° | 4.79

c1cc2ccc(Oc3ccc4c(c3)CCC4)cc2cn1

- 1: C5-C6-O7-C8 179°; C6-O7-C8-C9 -91° | 0.00
- 2: C5-C6-O7-C8 52°; C6-O7-C8-C9 -151° | 0.77
- 3: C5-C6-O7-C8 41°; C6-O7-C8-C9 43° | 0.80
- 4: C5-C6-O7-C8 -44°; C6-O7-C8-C9 -43° | 0.80

FC(F)/C=C/[C@@H]1C[C@H]1F

- 1: F1-C2-C4-C5 123°; C4-C5-C6-C7 -9° | 0.00
- 2: F1-C2-C4-C5 8°; C4-C5-C6-C7 -12° | 0.88
- 3: F1-C2-C4-C5 5°; C4-C5-C6-C7 91° | 1.49